# Conformers (computed, isolated molecules, atoms numbered as in the SMILES, hydrogens last, ±0.004 eV)

## COC(=O)c1ccccc1C[C@H]1CC[C@H]2CNC[C@H]2CCS1

conformer: shape | energy above the lowest (eV)
1: C1-O2-C3-O4 2°; O2-C3-C5-C6 -143°; C9-C10-C11-C12 -114°; C10-C11-C12-C13 58° | 0.000
2: C1-O2-C3-O4 1°; O2-C3-C5-C6 16°; C9-C10-C11-C12 99°; C10-C11-C12-C13 161° | 0.025
3: C1-O2-C3-O4 -1°; O2-C3-C5-C6 -19°; C9-C10-C11-C12 -98°; C10-C11-C12-C13 57° | 0.068
4: C1-O2-C3-O4 3°; O2-C3-C5-C6 -148°; C9-C10-C11-C12 -112°; C10-C11-C12-C13 60° | 0.094
5: C1-O2-C3-O4 1°; O2-C3-C5-C6 10°; C9-C10-C11-C12 99°; C10-C11-C12-C13 166° | 0.196

## COC(=O)c1ccccc1C[C@H]1CC[C@H]2CNC[C@@H]2CCS1

1: C1-O2-C3-O4 1°; O2-C3-C5-C6 13°; C9-C10-C11-C12 99°; C10-C11-C12-C13 165° | 0.000
2: C1-O2-C3-O4 2°; O2-C3-C5-C6 -142°; C9-C10-C11-C12 -93°; C10-C11-C12-C13 -69° | 0.027
3: C1-O2-C3-O4 2°; O2-C3-C5-C6 -143°; C9-C10-C11-C12 -92°; C10-C11-C12-C13 -68° | 0.048
4: C1-O2-C3-O4 3°; O2-C3-C5-C6 -154°; C9-C10-C11-C12 -111°; C10-C11-C12-C13 63° | 0.058
5: C1-O2-C3-O4 -2°; O2-C3-C5-C6 159°; C9-C10-C11-C12 110°; C10-C11-C12-C13 163° | 0.072

## COC(=O)c1ccccc1C[C@H]1CC[C@@H]2CNC[C@H]2CCS1

1: C1-O2-C3-O4 0°; O2-C3-C5-C6 -3°; C9-C10-C11-C12 104°; C10-C11-C12-C13 178° | 0.000
2: C1-O2-C3-O4 3°; O2-C3-C5-C6 -151°; C9-C10-C11-C12 -112°; C10-C11-C12-C13 63° | 0.023
3: C1-O2-C3-O4 1°; O2-C3-C5-C6 32°; C9-C10-C11-C12 -91°; C10-C11-C12-C13 -70° | 0.049
4: C1-O2-C3-O4 -1°; O2-C3-C5-C6 155°; C9-C10-C11-C12 109°; C10-C11-C12-C13 167° | 0.069
5: C1-O2-C3-O4 0°; O2-C3-C5-C6 29°; C9-C10-C11-C12 -85°; C10-C11-C12-C13 165° | 0.076

## COC(=O)c1ccccc1C[C@H]1CC[C@@H]2CNC[C@@H]2CCS1

1: C1-O2-C3-O4 1°; O2-C3-C5-C6 14°; C9-C10-C11-C12 99°; C10-C11-C12-C13 162° | 0.000
2: C1-O2-C3-O4 -1°; O2-C3-C5-C6 -16°; C9-C10-C11-C12 -99°; C10-C11-C12-C13 66° | 0.036
3: C1-O2-C3-O4 1°; O2-C3-C5-C6 33°; C9-C10-C11-C12 -89°; C10-C11-C12-C13 -64° | 0.100
4: C1-O2-C3-O4 1°; O2-C3-C5-C6 -157°; C9-C10-C11-C12 72°; C10-C11-C12-C13 62° | 0.142
5: C1-O2-C3-O4 1°; O2-C3-C5-C6 18°; C9-C10-C11-C12 -15°; C10-C11-C12-C13 170° | 0.149

## COC(=O)c1ccccc1CCC[C@H]1CCCOCC1

1: C1-O2-C3-O4 1°; O2-C3-C5-C6 31°; C9-C10-C11-C12 -64°; C10-C11-C12-C13 -84°; C11-C12-C13-C14 63° | 0.000
2: C1-O2-C3-O4 1°; O2-C3-C5-C6 18°; C9-C10-C11-C12 92°; C10-C11-C12-C13 178°; C11-C12-C13-C14 180° | 0.002
3: C1-O2-C3-O4 1°; O2-C3-C5-C6 17°; C9-C10-C11-C12 92°; C10-C11-C12-C13 177°; C11-C12-C13-C14 -179° | 0.015
4: C1-O2-C3-O4 -1°; O2-C3-C5-C6 -5°; C9-C10-C11-C12 100°; C10-C11-C12-C13 171°; C11-C12-C13-C14 58° | 0.016
5: C1-O2-C3-O4 1°; O2-C3-C5-C6 23°; C9-C10-C11-C12 -108°; C10-C11-C12-C13 56°; C11-C12-C13-C14 61° | 0.024

## COC(=O)c1ccccc1CCCc1nnon1

1: C1-O2-C3-O4 1°; O2-C3-C5-C6 16°; C9-C10-C11-C12 96°; C10-C11-C12-C13 -65°; C11-C12-C13-C14 -66° | 0.000
2: C1-O2-C3-O4 -3°; O2-C3-C5-C6 -7°; C9-C10-C11-C12 -79°; C10-C11-C12-C13 -68°; C11-C12-C13-C14 72° | 0.000
3: C1-O2-C3-O4 -1°; O2-C3-C5-C6 -19°; C9-C10-C11-C12 -93°; C10-C11-C12-C13 -172°; C11-C12-C13-C14 -61° | 0.008
4: C1-O2-C3-O4 -1°; O2-C3-C5-C6 14°; C9-C10-C11-C12 -108°; C10-C11-C12-C13 50°; C11-C12-C13-C14 -80° | 0.012
5: C1-O2-C3-O4 -1°; O2-C3-C5-C6 -13°; C9-C10-C11-C12 -98°; C10-C11-C12-C13 61°; C11-C12-C13-C14 178° | 0.045